Computed enthalpies of isomers (isolated molecules, 298.15 K)

C6H11BO3 (±0.2 kcal/mol)

isomer	ΔH relative to the lowest isomer listed (kcal/mol)
OCC/C=C/C=C/B(O)O	0.0
OCC/C=C\C=C\B(O)O	0.1
OCC/C=C/C=C\B(O)O	1.3
OCC/C=C\C=C/B(O)O	3.2

C5H6ClNO3 (±0.5 kcal/mol)

isomer	ΔH relative to the lowest isomer listed (kcal/mol)
NC(=O)CC(=O)/C=C(\O)Cl	0.0
O=C(O)CC(=O)/N=C/CCl	9.1
O=C(O)C/C=N/C(=O)CCl	10.1
CC(=O)O/C=N\C(=O)CCl	13.4
O=C(/C=C\C[N+](=O)[O-])CCl	89.7

C4H4BrNO2 (±0.18 kcal/mol)

isomer	ΔH relative to the lowest isomer listed (kcal/mol)
O=C(O)/C=C/C=N/Br	0.0
O=C(O)/C=C\C=N\Br	1.0
O=C(O)/C=C/C=N\Br	1.3
O=C(O)/C=C\C=N/Br	2.7